Distorted molecules, calculated positions (Å) and forces (eV/Å, ±0.009). Atoms in the order of the SMILES, hydrogens last

# O=[N+]([O-])/C=C/CO

Energy above the relaxed shape: 0.835 eV

12
positions, forces
O -1.373 1.557 2.461 -0.007 0.045 0.046
N -1.424 0.612 1.685 0.012 -0.081 -0.079
O -2.307 -0.234 1.666 -0.020 0.015 0.030
C -0.332 0.522 0.726 -0.044 0.005 0.044
C -0.304 -0.467 -0.157 -0.828 -0.802 -0.041
C 0.775 -0.623 -1.167 -1.851 -0.732 0.888
O 1.583 0.437 -0.880 5.889 0.340 -4.700
H 0.389 1.312 0.830 -0.065 -0.008 0.041
H -1.100 -1.199 -0.150 -0.097 0.032 0.105
H 0.324 -0.607 -2.164 0.089 0.123 -0.097
H 1.238 -1.605 -1.032 0.168 0.006 0.005
H 2.395 0.316 -1.684 -3.247 1.057 3.760

# C=C[C@H](C#CC)S/C=C/Cc1ccccc1

Energy above the relaxed shape: 3.652 eV

32
positions, forces
C -0.093 -1.402 2.256 1.621 0.748 2.100
C -0.383 -0.192 2.929 3.881 -4.803 -1.689
C -1.651 0.445 2.878 -2.263 1.537 -0.500
C -2.741 -0.241 2.124 9.318 6.797 6.738
C -3.500 -0.921 1.674 -10.803 -8.055 -7.560
C -4.643 -1.672 0.817 3.183 -3.731 13.884
S -1.423 2.041 1.986 0.137 1.447 0.598
C -1.045 1.546 0.375 4.033 2.182 -0.406
C 0.064 1.999 -0.346 -2.328 -1.458 1.754
C 0.331 1.539 -1.771 -0.474 1.920 1.780
C 1.596 0.787 -1.863 -0.365 -0.994 0.123
C 2.420 1.014 -2.883 3.708 -0.944 -2.162
C 3.644 0.197 -3.038 -1.997 4.950 -3.293
C 3.908 -0.703 -2.139 1.296 -3.573 1.821
C 3.018 -1.071 -1.125 -0.308 1.347 0.228
C 1.892 -0.293 -1.010 -0.832 0.364 1.064
H 0.986 -1.964 2.365 -2.825 1.812 -0.326
H -0.882 -1.998 1.792 0.260 0.361 -0.024
H 0.504 0.258 3.428 -1.151 0.067 -0.233
H -1.923 0.786 3.909 -0.301 -0.275 -0.902
H -4.298 -2.668 0.758 0.234 -0.974 -0.878
H -4.889 -1.215 0.083 -2.719 5.395 -9.170
H -5.531 -1.750 1.594 1.516 0.306 -1.750
H -1.705 0.889 -0.024 -1.880 -1.918 -1.446
H 0.778 2.629 0.190 -0.098 -0.088 -0.409
H 0.361 2.490 -2.313 0.250 -0.394 -0.561
H -0.509 0.974 -2.118 -0.512 -0.409 -0.247
H 2.274 1.782 -3.622 -0.292 0.231 -0.039
H 4.328 0.479 -3.899 -0.836 -0.611 1.306
H 4.797 -1.282 -2.220 0.702 -0.293 -0.057
H 3.310 -1.779 -0.372 -0.171 -0.293 -0.005
H 1.200 -0.353 -0.183 0.017 -0.652 0.259

# O=C(/C=C\c1ccc([N+](=O)[O-])cc1)C[N+](=O)[O-]

Energy above the relaxed shape: 2.502 eV

25
positions, forces
O -2.588 -0.033 2.530 1.583 1.099 -4.182
C -2.121 0.462 1.438 -0.564 2.933 7.431
C -1.447 1.857 1.545 1.181 -5.708 -2.578
C -0.234 1.971 1.014 1.640 2.912 0.077
C 0.686 1.035 0.380 -0.467 -1.467 -2.227
C 0.680 -0.378 0.616 -0.930 2.219 1.350
C 1.449 -1.234 -0.077 2.685 -0.253 -2.077
C 2.322 -0.700 -1.186 -3.734 -1.445 4.641
N 3.138 -1.676 -1.832 -3.181 -3.357 3.119
O 3.012 -2.891 -1.442 0.782 2.457 -0.747
O 3.717 -1.300 -2.760 3.250 1.033 -3.959
C 2.200 0.644 -1.496 2.736 -2.741 -1.778
C 1.415 1.442 -0.768 -1.380 4.052 1.891
C -2.395 -0.017 0.142 -5.249 -1.635 0.457
N -2.901 -1.444 0.422 -1.960 -0.954 -3.710
O -2.046 -2.284 0.479 1.501 -0.583 1.136
O -4.089 -1.748 0.162 1.083 1.442 1.087
H -1.801 2.566 2.142 -1.889 2.761 2.126
H 0.168 3.033 1.071 -0.176 -1.364 0.007
H 0.076 -0.739 1.442 0.146 -0.149 -0.055
H 1.488 -2.266 0.296 0.142 0.468 -0.843
H 2.877 0.937 -2.292 -0.418 0.629 -0.050
H 1.421 2.557 -1.029 -0.160 -1.712 0.413
H -3.340 0.525 -0.213 1.447 -0.547 0.212
H -1.649 -0.064 -0.550 1.934 -0.095 -1.742

# C=C[C@H](N/C=C/F)NC(C)=O

Energy above the relaxed shape: 4.134 eV

22
positions, forces
C -0.987 -1.490 -2.671 -2.141 2.690 -2.555
C -1.269 -0.533 -1.828 -0.183 3.016 4.775
C -0.554 -0.435 -0.362 -0.651 1.416 -1.075
N -1.657 -0.442 0.758 0.387 1.585 -8.530
C -1.286 -0.876 1.874 7.468 -3.644 9.104
C 0.165 -1.158 2.274 -7.481 0.402 2.071
F 0.224 -1.427 3.731 0.538 0.556 -3.290
N 0.218 0.921 -0.188 -1.923 -6.528 -1.355
C 1.565 0.796 -0.123 -5.324 11.850 1.595
C 2.063 2.323 0.110 3.535 -4.698 2.472
O 2.195 -0.124 -0.190 5.180 -7.610 -0.790
H -1.473 -1.220 -3.648 0.794 -1.475 0.624
H -0.160 -2.076 -2.517 1.442 -1.861 0.056
H -1.988 0.358 -1.943 0.927 -1.753 -0.353
H 0.203 -1.294 -0.358 -1.092 1.228 0.756
H -2.386 -0.975 0.340 -1.126 -0.112 -0.177
H -2.015 -1.112 2.695 0.683 0.352 -1.041
H 1.014 -0.886 1.722 1.277 0.104 0.075
H -0.400 1.653 -0.009 -0.162 1.586 0.424
H 2.583 2.529 -0.763 0.904 1.003 -1.560
H 1.419 3.045 0.462 -1.744 1.216 0.321
H 2.873 2.142 0.945 -1.309 0.678 -1.546

# C[Si](C)(C)[C@H](O)/C=C/C(=O)S

Energy above the relaxed shape: 10.208 eV

25
positions, forces
C 1.379 -1.393 0.407 10.257 -9.520 22.825
Si 0.676 -0.975 -0.765 -12.837 2.970 -19.016
C -0.886 -1.964 -1.172 -4.126 2.495 2.696
C 1.444 -1.162 -2.322 6.118 -3.799 2.350
C 0.115 0.692 -0.791 -3.991 4.857 -1.437
O 1.298 1.535 -0.719 -1.798 1.714 0.271
C -1.055 0.887 0.269 12.549 5.553 4.663
C -0.709 1.680 1.433 3.439 -1.240 -4.741
C -1.625 1.934 2.415 -3.763 -0.724 2.647
O -2.767 1.456 2.388 1.358 1.311 0.678
S -0.869 2.831 3.834 -4.237 -0.429 1.113
H 1.765 -2.583 0.733 -1.126 3.492 -1.507
H 2.198 -0.763 0.730 0.287 0.112 0.067
H 0.572 -1.271 1.349 1.921 -0.082 -2.283
H -0.802 -2.985 -1.195 0.855 -2.661 -1.053
H -1.618 -2.083 -0.102 1.475 1.085 -2.707
H -1.589 -1.563 -2.049 1.605 -0.903 1.998
H 1.247 -0.928 -3.237 -2.996 1.139 -5.413
H 1.911 -2.261 -2.379 -1.155 1.886 0.074
H 2.387 -0.614 -2.371 0.693 0.307 0.875
H -0.581 1.069 -1.862 2.190 -1.595 2.622
H 0.994 2.499 -0.809 0.676 -2.132 0.299
H -1.901 0.720 -0.052 -8.520 -2.213 -2.352
H 0.355 2.204 1.654 -2.264 -1.824 -1.145
H -2.329 2.784 4.579 3.391 0.200 -1.526

# C#CC[C@](N)(C#N)[Si](C)(C)C

Energy above the relaxed shape: 0.284 eV

25
positions, forces
C 2.356 3.082 1.509 2.037 1.868 0.265
C 1.455 2.330 1.417 -2.624 -2.735 -0.632
C 0.420 1.286 1.202 -0.084 0.773 0.824
C 0.570 0.531 -0.109 1.439 -0.525 -0.026
N 1.915 -0.143 -0.071 -0.615 -0.671 -1.268
C 0.452 1.435 -1.251 0.206 -1.060 1.711
N 0.337 2.083 -2.181 -0.241 1.274 -1.860
Si -0.740 -0.840 -0.303 -0.666 -0.180 1.095
C -2.414 0.008 -0.446 0.191 -1.551 0.981
C -0.345 -1.835 -1.802 1.408 -0.643 0.301
C -0.682 -1.916 1.262 -0.872 -0.111 -1.439
H 3.122 3.795 1.606 0.299 0.255 0.048
H 0.468 0.583 2.048 -0.032 0.118 -0.384
H -0.558 1.775 1.228 0.024 -0.081 0.049
H 2.077 -0.647 -0.978 -0.116 0.782 1.236
H 2.654 0.542 0.042 -0.067 0.097 -0.101
H -2.669 0.520 0.475 0.024 0.247 0.124
H -2.428 0.672 -1.255 -0.091 1.137 -1.172
H -3.204 -0.736 -0.603 0.170 0.052 -0.035
H -0.223 -1.234 -2.680 -0.001 0.440 -0.554
H 0.582 -2.449 -1.698 -0.464 0.584 0.117
H -1.095 -2.566 -2.000 -0.856 -0.444 -0.142
H -1.347 -2.786 1.103 0.326 0.314 0.089
H 0.315 -2.262 1.404 0.755 -0.320 0.239
H -1.029 -1.407 2.137 -0.148 0.377 0.534

# CP(C)CBS

Energy above the relaxed shape: 0.110 eV

16
positions, forces
C 0.692 1.917 -0.904 -0.530 -0.362 -0.946
P 0.419 0.079 -1.093 -0.156 0.690 1.284
C -1.420 0.078 -0.871 0.290 -0.854 0.136
C 0.908 -0.355 0.696 -1.377 -0.796 -0.365
B 0.720 -1.907 0.858 -0.288 0.546 0.448
S -0.642 -2.660 1.735 0.141 -0.210 -0.116
H 0.274 2.394 -1.806 0.259 -0.045 0.292
H 1.755 2.110 -0.870 0.213 0.128 0.050
H 0.190 2.341 -0.039 0.019 -0.107 0.185
H -1.871 0.528 -1.732 -0.279 0.149 -0.581
H -1.756 0.624 -0.003 0.093 0.281 0.408
H -1.790 -0.955 -0.770 0.157 0.344 -0.173
H 0.329 0.241 1.427 0.237 -0.150 -0.461
H 1.942 -0.130 0.765 1.081 0.370 0.071
H 1.472 -2.692 0.413 0.219 -0.193 -0.250
H -1.259 -1.561 2.166 -0.077 0.208 0.017

# COC(=O)[C@H]1O[C@@H]1CO

Energy above the relaxed shape: 0.268 eV

17
positions, forces
C -1.907 0.511 -2.727 0.214 0.866 0.715
O -1.052 -0.226 -1.782 -0.578 1.617 -0.463
C -0.336 0.617 -0.987 0.389 -1.633 -0.042
O -0.303 1.810 -1.019 -0.344 0.180 -0.218
C 0.451 -0.249 -0.047 0.794 0.628 0.558
O 1.742 0.327 0.374 -0.467 -0.378 -0.488
C 0.691 0.250 1.302 -0.909 1.986 0.876
C 0.908 -0.627 2.498 1.025 -0.171 -0.998
O 1.577 -1.798 2.115 -1.655 -1.448 1.052
H -2.593 1.213 -2.161 0.760 -0.976 -0.659
H -1.272 1.127 -3.396 -0.389 -0.469 0.423
H -2.453 -0.240 -3.285 -0.017 0.006 0.093
H 0.487 -1.310 -0.184 -0.089 -0.277 -0.336
H 0.237 1.253 1.543 0.447 -1.015 -0.287
H 1.547 -0.121 3.210 -0.207 0.538 0.407
H -0.035 -0.899 2.924 -0.432 -0.152 0.394
H 2.314 -1.586 1.593 1.457 0.695 -1.028